## Conformers of CNC#C[C@@]1(C(F)(F)F)CN[C@H]1NC(=O)c1ccccc1O, calculated (isolated molecules, atoms numbered as in the SMILES, hydrogens last, ±0.4 kJ/mol)

conformer  shape                                                                                                                                        ΔE (kJ/mol)
1          C4-C5-C6-F7 -173°; N11-C12-N13-C14 -179°; C12-N13-C14-O15 16°; N13-C14-C16-C17 -9°; C20-C21-O22-H36 -178°; hydrogen bond O22-H···O15 1.68 Å  0.0
2          C4-C5-C6-F7 -59°; N11-C12-N13-C14 -144°; C12-N13-C14-O15 5°; N13-C14-C16-C17 -7°; C20-C21-O22-H36 -177°; hydrogen bond O22-H···O15 1.68 Å    3.6
3          C4-C5-C6-F7 -59°; N11-C12-N13-C14 -73°; C12-N13-C14-O15 3°; N13-C14-C16-C17 0°; C20-C21-O22-H36 180°; hydrogen bond O22-H···O15 1.67 Å       12.7
4          C4-C5-C6-F7 -58°; N11-C12-N13-C14 -159°; C12-N13-C14-O15 17°; N13-C14-C16-C17 -11°; C20-C21-O22-H36 -177°; hydrogen bond O22-H···O15 1.69 Å  15.3
5          C4-C5-C6-F7 -60°; N11-C12-N13-C14 -121°; C12-N13-C14-O15 8°; N13-C14-C16-C17 -7°; C20-C21-O22-H36 -178°; hydrogen bond O22-H···O15 1.68 Å    17.1